## Bond strengths, computed (gas phase, 298.15 K, some bonds left out, from a machine-learned potential, ±0.5 kcal/mol)

### [N-]=[N+]=NC(=O)c1ccccc1 (azidocarbonylbenzene)

bond: radicals formed, bond dissociation enthalpy (kcal/mol)
C-H: [N-]=[N+]=NC(=O)c1[c]cccc1 + [H] (hydrogen atom), 113.6
C-H: [N-]=[N+]=NC(=O)c1c[c]ccc1 + [H] (hydrogen atom), 113.1
C-H: [N-]=[N+]=NC(=O)c1cc[c]cc1 + [H] (hydrogen atom), 112.9
C-C: [N-]=[N+]=N[C]=O + [c]1ccccc1 (phenyl radical), 104.5
C-N: [N]=[N+]=[N-] + O=[C]c1ccccc1, 79.0

### C=Cc1cocc1C(F)(F)F

C-C: [CH]=C (vinyl radical) + FC(F)(F)c1[c]coc1, 123.8
C-F: C=Cc1cocc1[C](F)F + [F] (fluorine atom), 121.8
C-H: C=Cc1co[c]c1C(F)(F)F + [H] (hydrogen atom), 121.2
C-H: C=Cc1[c]occ1C(F)(F)F + [H] (hydrogen atom), 120.7
C-C: C=Cc1[c]coc1 + F[C](F)F, 115.9
C-H: [CH]=Cc1cocc1C(F)(F)F + [H] (hydrogen atom), 111.7
C-H: C=[C]c1cocc1C(F)(F)F + [H] (hydrogen atom), 104.9

### CS(=O)(=O)C=C=CCOC(F)(F)F

C-F: CS(=O)(=O)C=C=CCO[C](F)F + [F] (fluorine atom), 128.1
C-H: [CH2]S(=O)(=O)C=C=CCOC(F)(F)F + [H] (hydrogen atom), 104.3
C-O: CS(=O)(=O)C=C=CC[O] + F[C](F)F, 103.8
C-H: CS(=O)(=O)[C]=C=CCOC(F)(F)F + [H] (hydrogen atom), 96.1
C-H: CS(=O)(=O)C=C=[C]COC(F)(F)F + [H] (hydrogen atom), 92.1
C-H: CS(=O)(=O)C=C=C[CH]OC(F)(F)F + [H] (hydrogen atom), 85.5
C-O: [CH2]C=C=CS(C)(=O)=O + [O]C(F)(F)F, 83.7
C-C: [CH]=C=CS(C)(=O)=O + [CH2]OC(F)(F)F, 80.3
C-S: [CH3] (methyl radical) + O=[S](=O)C=C=CCOC(F)(F)F, 72.1
C-S: C[S](=O)=O + [CH]=C=CCOC(F)(F)F, 58.4

### Fc1cscc1S

C-F: [F] (fluorine atom) + Sc1[c]csc1, 126.0
C-H: Fc1cs[c]c1S + [H] (hydrogen atom), 118.8
C-S: Fc1[c]csc1 + [SH] (sulfanyl radical), 91.3
S-H: Fc1cscc1[S] + [H] (hydrogen atom), 79.3

### Cc1cccc(S(=O)(=O)NCO)c1

C-H: Cc1cc[c]c(S(=O)(=O)NCO)c1 + [H] (hydrogen atom), 114.9
C-H: Cc1[c]c(S(=O)(=O)NCO)ccc1 + [H] (hydrogen atom), 114.4
C-H: Cc1c[c]cc(S(=O)(=O)NCO)c1 + [H] (hydrogen atom), 113.1
C-H: Cc1[c]ccc(S(=O)(=O)NCO)c1 + [H] (hydrogen atom), 112.9
O-H: Cc1cccc(S(=O)(=O)NC[O])c1 + [H] (hydrogen atom), 107.9
N-H: Cc1cccc(S(=O)(=O)[N]CO)c1 + [H] (hydrogen atom), 105.1
C-C: [CH3] (methyl radical) + O=S(=O)(NCO)c1c[c]ccc1, 104.2
C-O: [CH2]NS(=O)(=O)c1cccc(C)c1 + [OH] (hydroxyl radical), 95.2
C-H: Cc1cccc(S(=O)(=O)N[CH]O)c1 + [H] (hydrogen atom), 95.0
C-N: Cc1cccc(S([NH])(=O)=O)c1 + [CH2]O, 92.0
C-H: [CH2]c1cccc(S(=O)(=O)NCO)c1 + [H] (hydrogen atom), 90.0
C-S: Cc1c[c]ccc1 + O=[S](=O)NCO, 87.3
N-S: Cc1cccc([S](=O)=O)c1 + [NH]CO, 75.7

### CB(C)CP(C)C

C-B: [CH3] (methyl radical) + C[B]CP(C)C, 103.7
C-B: C[B]C + [CH2]P(C)C, 99.1
C-H: [CH2]P(C)CB(C)C + [H] (hydrogen atom), 96.2
C-H: [CH2]B(C)CP(C)C + [H] (hydrogen atom), 96.0
C-H: CB(C)[CH]P(C)C + [H] (hydrogen atom), 87.7
C-P: C[P]CB(C)C + [CH3] (methyl radical), 72.5
C-P: [CH2]B(C)C + C[P]C, 68.6

### CS(=O)(=O)c1nc2ccc(Cl)cc2[nH]1

C-H: CS(=O)(=O)c1nc2ccc(Cl)[c]c2[nH]1 + [H] (hydrogen atom), 115.8
C-H: CS(=O)(=O)c1nc2[c]cc(Cl)cc2[nH]1 + [H] (hydrogen atom), 115.2
C-H: CS(=O)(=O)c1nc2c[c]c(Cl)cc2[nH]1 + [H] (hydrogen atom), 115.0
C-H: [CH2]S(=O)(=O)c1nc2ccc(Cl)cc2[nH]1 + [H] (hydrogen atom), 104.8
N-H: CS(=O)(=O)C1=Nc2ccc(Cl)cc2[N]1 + [H] (hydrogen atom), 101.9
C-Cl: CS(=O)(=O)c1nc2cc[c]cc2[nH]1 + [Cl] (chlorine atom), 96.7
C-S: C[S](=O)=O + Clc1ccc2n[c][nH]c2c1, 83.1
C-S: [CH3] (methyl radical) + O=[S](=O)c1nc2ccc(Cl)cc2[nH]1, 74.6

### C=CCC=COCC(=C)O

C-H: [CH]=C(O)COC=CCC=C + [H] (hydrogen atom), 115.0
C-H: [CH]=CCC=COCC(=C)O + [H] (hydrogen atom), 111.5
C-O: C=[C]COC=CCC=C + [OH] (hydroxyl radical), 111.1
C-H: C=CC[C]=COCC(=C)O + [H] (hydrogen atom), 110.0
C-H: C=CCC=[C]OCC(=C)O + [H] (hydrogen atom), 109.9
C-H: C=[C]CC=COCC(=C)O + [H] (hydrogen atom), 108.0
C-C: [CH2]OC=CCC=C + C=[C]O, 100.2
C-O: [CH]=CCC=C + C=C(O)C[O], 100.0
C-C: [CH2]C=C (allyl radical) + [CH]=COCC(=C)O, 87.8
C-H: C=CCC=CO[CH]C(=C)O + [H] (hydrogen atom), 85.9
C-C: [CH]=C (vinyl radical) + [CH2]C=COCC(=C)O, 85.4
O-H: C=CCC=COCC(=C)[O] + [H] (hydrogen atom), 85.4
C-H: C=C[CH]C=COCC(=C)O + [H] (hydrogen atom), 77.0
C-O: C=CCC=C[O] + [CH2]C(=C)O, 50.0